Proton affinities of NCSCN, computed (gas phase, 298.15 K, machine-learned potential, ±0.4 kcal/mol)

ion formed: atom | proton affinity (kcal/mol)
- NCSC[NH3+]: N | 226.6
- NC[SH+]CN: S | 205.0